Relaxed molecules, calculated positions (Å). Atoms in the order of the SMILES, hydrogens last

atom x y z
P1 -2.955 2.549 -0.269
C2 -1.451 1.534 -0.166
C3 -0.252 2.125 -0.178
C4 1.078 1.426 -0.092
C5 0.989 -0.069 0.029
C6 0.861 -0.673 1.279
C7 0.741 -2.053 1.393
C8 0.744 -2.849 0.253
C9 0.871 -2.257 -0.999
C10 0.992 -0.876 -1.107
H11 -3.676 1.927 0.777
H12 -3.627 1.799 -1.261
H13 -1.517 0.454 -0.094
H14 -0.206 3.208 -0.251
H15 1.625 1.836 0.762
H16 1.663 1.692 -0.976
H17 0.855 -0.055 2.169
H18 0.646 -2.506 2.370
H19 0.654 -3.922 0.339
H20 0.878 -2.869 -1.890
H21 1.088 -0.419 -2.083

Bonds of each atom but hydrogen, with their lengths:
P1: C2 1.817, H11 1.415, H12 1.414
C2: P1 1.817, C3 1.337, H13 1.084
C3: C2 1.337, C4 1.505, H14 1.086
C4: C3 1.505, C5 1.503, H15 1.094, H16 1.093
C5: C4 1.503, C6 1.394, C10 1.393
C6: C5 1.394, C7 1.390, H17 1.084
C7: C6 1.390, C8 1.390, H18 1.081
C8: C7 1.390, C9 1.391, H19 1.080
C9: C8 1.391, C10 1.390, H20 1.081
C10: C5 1.393, C9 1.390, H21 1.082

Double bond: C2=C3
Aromatic bonds: C5:C6, C5:C10, C6:C7, C7:C8, C8:C9, C9:C10

C2=C3 E: P1 and C4 on opposite sides

SMILES: P/C=C/Cc1ccccc1

atom x y z
C1 1.565 -1.040 3.301
O2 0.224 -0.693 2.957
C3 0.097 0.221 1.971
C4 -1.361 0.463 1.665
C5 -1.788 -0.170 0.364
C6 -2.644 0.489 -0.512
C7 -3.009 -0.132 -1.701
N8 -2.580 -1.342 -2.069
C9 -1.761 -1.969 -1.219
C10 -1.341 -1.433 -0.009
N11 1.123 0.723 1.425
C12 0.956 1.662 0.325
C13 1.462 1.080 -0.947
C14 0.841 0.570 -2.042
C15 1.880 0.128 -2.923
C16 3.047 0.405 -2.293
O17 2.813 0.988 -1.087
H18 1.478 -1.795 4.075
H19 2.092 -1.430 2.433
H20 2.101 -0.168 3.668
H21 -1.943 0.043 2.485
H22 -1.563 1.533 1.636
H23 -3.019 1.477 -0.282
H24 -3.671 0.370 -2.396
H25 -1.416 -2.947 -1.528
H26 -0.664 -1.991 0.623
H27 -0.079 1.969 0.157
H28 1.537 2.554 0.561
H29 -0.222 0.509 -2.199
H30 1.770 -0.332 -3.889
H31 4.078 0.262 -2.553

Bonds of each atom but hydrogen, with their lengths:
C1: O2 1.427, H18 1.085, H19 1.088, H20 1.087
O2: C1 1.427, C3 1.350
C3: O2 1.350, C4 1.509, N11 1.266
C4: C3 1.509, C5 1.509, H21 1.090, H22 1.089
C5: C4 1.509, C6 1.391, C10 1.391
C6: C5 1.391, C7 1.390, H23 1.082
C7: C6 1.390, N8 1.336, H24 1.083
N8: C7 1.336, C9 1.337
C9: N8 1.337, C10 1.388, H25 1.082
C10: C5 1.391, C9 1.388, H26 1.081
N11: C3 1.266, C12 1.456
C12: N11 1.456, C13 1.488, H27 1.093, H28 1.090
C13: C12 1.488, C14 1.358, O17 1.361
C14: C13 1.358, C15 1.432, H29 1.076
C15: C14 1.432, C16 1.355, H30 1.076
C16: C15 1.355, O17 1.360, H31 1.073
O17: C13 1.361, C16 1.360

Double bond: C3=N11
Aromatic bonds: C5:C6, C5:C10, C6:C7, C7:N8, N8:C9, C9:C10, C13:C14, C13:O17, C14:C15, C15:C16, C16:O17

C3=N11 E: O2 and C12 on opposite sides

SMILES: CO/C(Cc1ccncc1)=N/Cc1ccco1

atom x y z
C1 0.934 -3.731 1.207
C2 1.153 -2.999 2.504
O3 1.019 -3.529 3.583
C4 1.518 -1.525 2.393
C5 0.257 -0.717 2.312
C6 -0.140 -0.051 1.217
C7 -1.397 0.671 1.146
C8 -1.834 1.418 0.115
C9 -1.100 1.737 -1.119
C10 -1.781 1.731 -2.342
C11 -1.122 2.024 -3.527
C12 0.232 2.347 -3.511
C13 0.914 2.385 -2.300
C14 0.254 2.087 -1.114
H15 0.530 -4.721 1.398
H16 0.259 -3.161 0.568
H17 1.885 -3.817 0.679
H18 2.125 -1.352 1.503
H19 2.087 -1.260 3.282
H20 -0.369 -0.713 3.197
H21 0.489 -0.067 0.334
H22 -2.058 0.551 1.997
H23 -2.841 1.815 0.176
H24 -2.835 1.483 -2.357
H25 -1.664 2.005 -4.462
H26 0.746 2.580 -4.433
H27 1.960 2.659 -2.277
H28 0.781 2.154 -0.173

Bonds of each atom but hydrogen, with their lengths:
C1: C2 1.505, H15 1.086, H16 1.090, H17 1.091
C2: C1 1.505, O3 1.210, C4 1.523
O3: C2 1.210
C4: C2 1.523, C5 1.500, H18 1.091, H19 1.088
C5: C4 1.500, C6 1.342, H20 1.084
C6: C5 1.342, C7 1.451, H21 1.084
C7: C6 1.451, C8 1.346, H22 1.084
C8: C7 1.346, C9 1.471, H23 1.084
C9: C8 1.471, C10 1.400, C14 1.399
C10: C9 1.400, C11 1.387, H24 1.083
C11: C10 1.387, C12 1.392, H25 1.081
C12: C11 1.392, C13 1.390, H26 1.081
C13: C12 1.390, C14 1.390, H27 1.082
C14: C9 1.399, C13 1.390, H28 1.081

Double bonds: C2=O3, C5=C6, C7=C8
Aromatic bonds: C9:C10, C9:C14, C10:C11, C11:C12, C12:C13, C13:C14

C5=C6 E: C4 and C7 on opposite sides
C7=C8 Z: C6 and C9 on the same side

SMILES: CC(=O)C/C=C/C=C\c1ccccc1

atom x y z
C1 0.735 1.431 0.277
C2 0.247 0.194 0.161
C3 -0.177 -0.632 1.336
C4 0.086 -0.440 -1.191
O5 -1.272 -0.762 -1.475
H6 0.857 1.903 1.243
H7 1.030 1.999 -0.595
H8 -0.066 -0.082 2.268
H9 -1.214 -0.946 1.230
H10 0.425 -1.541 1.396
H11 0.502 0.212 -1.962
H12 0.616 -1.391 -1.228
H13 -1.771 0.057 -1.458

Bonds of each atom but hydrogen, with their lengths:
C1: C2 1.335, H6 1.082, H7 1.082
C2: C1 1.335, C3 1.498, C4 1.502
C3: C2 1.498, H8 1.088, H9 1.089, H10 1.092
C4: C2 1.502, O5 1.424, H11 1.092, H12 1.089
O5: C4 1.424, H13 0.959

Double bond: C1=C2

SMILES: C=C(C)CO

atom x y z
C1 -3.163 2.173 -1.010
C2 -1.838 2.124 -0.288
O3 -1.411 3.071 0.352
N4 -1.150 0.963 -0.406
C5 0.172 0.819 0.180
C6 0.100 0.585 1.668
C7 0.949 -0.208 2.324
C8 2.068 -0.952 1.657
C9 2.275 -0.500 0.213
C10 0.945 -0.302 -0.518
C11 0.166 -1.590 -0.560
C12 0.287 -2.502 -1.694
O13 -0.870 -1.671 -1.557
H14 -3.456 1.210 -1.422
H15 -3.924 2.521 -0.317
H16 -3.088 2.900 -1.816
H17 -1.512 0.218 -0.975
H18 0.696 1.764 0.010
H19 -0.678 1.120 2.195
H20 0.835 -0.334 3.395
H21 2.991 -0.810 2.223
H22 1.862 -2.026 1.697
H23 2.892 -1.222 -0.325
H24 2.811 0.451 0.206
H25 1.132 -0.004 -1.552
H26 -0.138 -2.006 0.394
H27 0.943 -2.231 -2.513
H28 0.101 -3.559 -1.561

Bonds of each atom but hydrogen, with their lengths:
C1: C2 1.510, H14 1.088, H15 1.086, H16 1.088
C2: C1 1.510, O3 1.220, N4 1.355
O3: C2 1.220
N4: C2 1.355, C5 1.453, H17 1.005
C5: N4 1.453, C6 1.508, C10 1.530, H18 1.094
C6: C5 1.508, C7 1.334, H19 1.081
C7: C6 1.334, C8 1.500, H20 1.084
C8: C7 1.500, C9 1.527, H21 1.092, H22 1.094
C9: C8 1.527, C10 1.531, H23 1.092, H24 1.092
C10: C5 1.530, C9 1.531, C11 1.506, H25 1.092
C11: C10 1.506, C12 1.460, O13 1.440, H26 1.084
C12: C11 1.460, O13 1.431, H27 1.084, H28 1.081
O13: C11 1.440, C12 1.431

Double bonds: C2=O3, C6=C7

SMILES: CC(=O)N[C@H]1C=CCC[C@H]1[C@@H]1CO1

atom x y z
C1 0.397 3.126 -0.693
C2 0.876 2.409 0.533
O3 1.908 2.699 1.100
C4 0.034 1.266 1.081
O5 0.709 0.656 2.146
C6 -0.259 0.238 -0.012
O7 0.943 -0.158 -0.644
C8 -1.039 -0.945 0.545
C9 -1.215 -2.053 -0.481
C10 0.017 -2.899 -0.654
O11 0.941 -2.972 0.115
O12 -0.042 -3.632 -1.782
H13 0.913 4.077 -0.785
H14 -0.681 3.279 -0.668
H15 0.630 2.506 -1.560
H16 -0.918 1.694 1.424
H17 1.500 1.195 2.287
H18 -0.850 0.721 -0.794
H19 1.426 -0.712 -0.021
H20 -2.018 -0.589 0.869
H21 -0.524 -1.334 1.422
H22 -2.006 -2.739 -0.171
H23 -1.506 -1.668 -1.458
H24 0.764 -4.164 -1.800

Bonds of each atom but hydrogen, with their lengths:
C1: C2 1.499, H13 1.086, H14 1.089, H15 1.091
C2: C1 1.499, O3 1.213, C4 1.522
O3: C2 1.213
C4: C2 1.522, O5 1.401, C6 1.529, H16 1.099
O5: C4 1.401, H17 0.968
C6: C4 1.529, O7 1.415, C8 1.523, H18 1.093
O7: C6 1.415, H19 0.964
C8: C6 1.523, C9 1.520, H20 1.091, H21 1.089
C9: C8 1.520, C10 1.504, H22 1.092, H23 1.090
C10: C9 1.504, O11 1.204, O12 1.347
O11: C10 1.204
O12: C10 1.347, H24 0.966

Double bonds: C2=O3, C10=O11

C4 [C@H]: H16, O5, C6 anticlockwise seen from C2
C6 [C@@H]: H18, O7, C8 clockwise seen from C4

SMILES: CC(=O)[C@H](O)[C@@H](O)CCC(=O)O

atom x y z
C1 -1.630 1.704 2.429
S2 -0.300 2.734 1.780
C3 0.127 1.798 0.300
C4 0.965 0.559 0.589
C5 2.394 0.896 0.974
N6 3.048 1.635 -0.099
O7 1.068 -0.247 -0.587
C8 0.011 -1.026 -0.952
C9 -1.167 -1.162 -0.222
C10 -2.170 -2.009 -0.691
C11 -2.013 -2.716 -1.874
C12 -0.831 -2.572 -2.598
C13 0.174 -1.733 -2.144
H14 -2.428 1.607 1.695
H15 -1.275 0.719 2.725
H16 -2.019 2.210 3.309
H17 -0.789 1.531 -0.228
H18 0.707 2.467 -0.332
H19 0.525 -0.030 1.397
H20 2.898 -0.039 1.236
H21 2.360 1.524 1.864
H22 3.965 1.941 0.195
H23 3.173 1.033 -0.901
H24 -1.322 -0.622 0.699
H25 -3.082 -2.107 -0.120
H26 -2.796 -3.369 -2.230
H27 -0.691 -3.114 -3.522
H28 1.096 -1.612 -2.695

Bonds of each atom but hydrogen, with their lengths:
C1: S2 1.803, H14 1.089, H15 1.088, H16 1.087
S2: C1 1.803, C3 1.802
C3: S2 1.802, C4 1.523, H17 1.090, H18 1.088
C4: C3 1.523, C5 1.518, O7 1.429, H19 1.092
C5: C4 1.518, N6 1.458, H20 1.094, H21 1.090
N6: C5 1.458, H22 1.010, H23 1.011
O7: C4 1.429, C8 1.363
C8: O7 1.363, C9 1.393, C13 1.395
C9: C8 1.393, C10 1.394, H24 1.079
C10: C9 1.394, C11 1.387, H25 1.080
C11: C10 1.387, C12 1.394, H26 1.080
C12: C11 1.394, C13 1.386, H27 1.080
C13: C8 1.395, C12 1.386, H28 1.081

Aromatic bonds: C8:C9, C8:C13, C9:C10, C10:C11, C11:C12, C12:C13

C4 [C@H]: H19, C5, O7 anticlockwise seen from C3

SMILES: CSC[C@H](CN)Oc1ccccc1

atom x y z
O1 0.292 0.539 -3.047
C2 -0.698 -0.150 -3.191
N3 -1.396 -0.756 -2.187
C4 -1.152 -0.735 -0.804
S5 -2.167 -1.572 0.187
N6 -0.081 -0.007 -0.462
C7 0.408 0.203 0.815
C8 0.080 -0.178 2.077
C9 1.066 0.440 2.918
C10 1.895 1.133 2.108
O11 1.506 0.999 0.805
H12 -1.135 -0.352 -4.175
H13 -2.203 -1.306 -2.433
H14 0.427 0.440 -1.226
H15 -0.741 -0.806 2.357
H16 1.136 0.368 3.989
H17 2.764 1.742 2.272

Bonds of each atom but hydrogen, with their lengths:
O1: C2 1.215
C2: O1 1.215, N3 1.365, H12 1.095
N3: C2 1.365, C4 1.405, H13 1.007
C4: N3 1.405, S5 1.647, N6 1.339
S5: C4 1.647
N6: C4 1.339, C7 1.383, H14 1.021
C7: N6 1.383, C8 1.358, O11 1.356
C8: C7 1.358, C9 1.436, H15 1.071
C9: C8 1.436, C10 1.350, H16 1.076
C10: C9 1.350, O11 1.366, H17 1.074
O11: C7 1.356, C10 1.366

Double bonds: O1=C2, C4=S5
Aromatic bonds: C7:C8, C7:O11, C8:C9, C9:C10, C10:O11

SMILES: O=CNC(=S)Nc1ccco1